## Bond dissociation enthalpies, computed (gas phase, 298.15 K, machine-learned potential, ±0.5 kcal/mol)

### CCC(C)CCc1ccccc1

| bond | radicals formed | bond dissociation enthalpy (kcal/mol) |
| --- | --- | --- |
| C-C | [CH3] + [CH2]C(C)CCc1ccccc1 | 88.8 |
| C-C | [CH2]C + C[CH]CCc1ccccc1 | 86.6 |
| C-C | CC[CH]CCc1ccccc1 + [CH3] | 87.7 |
| C-C | C[CH]CC + [CH2]Cc1ccccc1 | 87.5 |
| C-C | [CH2]C(C)CC + [CH2]c1ccccc1 | 77.0 |
| C-C | [CH2]CC(C)CC + [c]1ccccc1 | 102.7 |
| C-H | [CH2]CC(C)CCc1ccccc1 + [H] | 100.6 |
| C-H | C[CH]C(C)CCc1ccccc1 + [H] | 97.7 |
| C-H | CC[C](C)CCc1ccccc1 + [H] | 96.3 |
| C-H | [CH2]C(CC)CCc1ccccc1 + [H] | 101.0 |
| C-H | CCC(C)[CH]Cc1ccccc1 + [H] | 98.5 |
| C-H | CCC(C)C[CH]c1ccccc1 + [H] | 88.0 |
| C-H | CCC(C)CCc1[c]cccc1 + [H] | 112.3 |
| C-H | CCC(C)CCc1c[c]ccc1 + [H] | 112.4 |
| C-H | CCC(C)CCc1cc[c]cc1 + [H] | 112.8 |

### CS(=O)(=O)c1ccc2nc(S(C)(=O)=O)[nH]c2c1

| bond | radicals formed | bond dissociation enthalpy (kcal/mol) |
| --- | --- | --- |
| C-S | [CH3] + CS(=O)(=O)c1nc2ccc([S](=O)=O)cc2[nH]1 | 72.1 |
| C-S | C[S](=O)=O + CS(=O)(=O)c1nc2cc[c]cc2[nH]1 | 83.4 |
| C-S | CS(=O)(=O)c1ccc2n[c][nH]c2c1 + C[S](=O)=O | 82.6 |
| C-S | CS(=O)(=O)c1ccc2nc([S](=O)=O)[nH]c2c1 + [CH3] | 75.0 |
| C-H | [CH2]S(=O)(=O)c1ccc2nc(S(C)(=O)=O)[nH]c2c1 + [H] | 104.3 |
| C-H | CS(=O)(=O)c1[c]cc2nc(S(C)(=O)=O)[nH]c2c1 + [H] | 114.8 |
| C-H | CS(=O)(=O)c1c[c]c2nc(S(C)(=O)=O)[nH]c2c1 + [H] | 115.4 |
| C-H | [CH2]S(=O)(=O)c1nc2ccc(S(C)(=O)=O)cc2[nH]1 + [H] | 104.9 |
| N-H | CS(=O)(=O)C1=Nc2ccc(S(C)(=O)=O)cc2[N]1 + [H] | 105.5 |
| C-H | CS(=O)(=O)c1[c]c2[nH]c(S(C)(=O)=O)nc2cc1 + [H] | 116.0 |

### C#CC1C2CCCC12

| bond | radicals formed | bond dissociation enthalpy (kcal/mol) |
| --- | --- | --- |
| C-C | [C]#C + [CH]1C2CCCC12 | 133.4 |
| C-H | [C]#CC1C2CCCC12 + [H] | 130.4 |
| C-H | C#C[C]1C2CCCC12 + [H] | 98.1 |
| C-H | C#CC1[C]2CCCC21 + [H] | 110.5 |
| C-H | C#CC1C2[CH]CCC12 + [H] | 96.5 |
| C-H | C#CC1C2C[CH]CC12 + [H] | 97.4 |

### N#CC(N)C(=O)NCC(N)=O

| bond | radicals formed | bond dissociation enthalpy (kcal/mol) |
| --- | --- | --- |
| C-C | [C]#N + N[CH]C(=O)NCC(N)=O | 102.1 |
| C-N | N#C[CH]C(=O)NCC(N)=O + [NH2] | 75.9 |
| C-C | N#C[CH]N + NC(=O)CN[C]=O | 70.9 |
| C-N | N#CC(N)[C]=O + [NH]CC(N)=O | 99.6 |
| C-N | N#CC(N)C([NH])=O + [CH2]C(N)=O | 96.8 |
| C-C | [CH2]NC(=O)C(N)C#N + N[C]=O | 82.1 |
| C-N | N#CC(N)C(=O)NC[C]=O + [NH2] | 101.6 |
| C-H | N#C[C](N)C(=O)NCC(N)=O + [H] | 80.7 |
| N-H | N#CC([NH])C(=O)NCC(N)=O + [H] | 103.0 |
| N-H | N#CC(N)C(=O)[N]CC(N)=O + [H] | 111.4 |
| C-H | N#CC(N)C(=O)N[CH]C(N)=O + [H] | 85.9 |
| N-H | N#CC(N)C(=O)NCC([NH])=O + [H] | 114.0 |

### CC(C)c1ccnc(Cc2ccccc2)c1

| bond | radicals formed | bond dissociation enthalpy (kcal/mol) |
| --- | --- | --- |
| C-C | [CH3] + C[CH]c1ccnc(Cc2ccccc2)c1 | 77.5 |
| C-C | C[CH]C + [c]1ccnc(Cc2ccccc2)c1 | 101.2 |
| C-C | CC(C)c1c[c]ncc1 + [CH2]c1ccccc1 | 87.5 |
| C-C | [CH2]c1cc(C(C)C)ccn1 + [c]1ccccc1 | 92.3 |
| C-H | [CH2]C(C)c1ccnc(Cc2ccccc2)c1 + [H] | 101.9 |
| C-H | C[C](C)c1ccnc(Cc2ccccc2)c1 + [H] | 87.2 |
| C-H | CC(C)c1[c]cnc(Cc2ccccc2)c1 + [H] | 113.2 |
| C-H | CC(C)c1c[c]nc(Cc2ccccc2)c1 + [H] | 106.6 |
| C-H | CC(C)c1ccnc([CH]c2ccccc2)c1 + [H] | 84.3 |
| C-H | CC(C)c1ccnc(Cc2[c]cccc2)c1 + [H] | 112.6 |
| C-H | CC(C)c1ccnc(Cc2c[c]ccc2)c1 + [H] | 112.5 |
| C-H | CC(C)c1ccnc(Cc2cc[c]cc2)c1 + [H] | 112.9 |
| C-H | CC(C)c1[c]c(Cc2ccccc2)ncc1 + [H] | 112.5 |

### ClCC=CC1CCC1

| bond | radicals formed | bond dissociation enthalpy (kcal/mol) |
| --- | --- | --- |
| C-Cl | [Cl] + [CH2]C=CC1CCC1 | 69.4 |
| C-C | [CH2]Cl + [CH]=CC1CCC1 | 99.8 |
| C-C | [CH]=CCCl + [CH]1CCC1 | 103.2 |
| C-H | Cl[CH]C=CC1CCC1 + [H] | 83.7 |
| C-H | ClC[C]=CC1CCC1 + [H] | 108.7 |
| C-H | ClCC=[C]C1CCC1 + [H] | 108.7 |
| C-H | ClCC=C[C]1CCC1 + [H] | 84.1 |
| C-H | ClCC=CC1[CH]CC1 + [H] | 100.7 |
| C-H | ClCC=CC1C[CH]C1 + [H] | 100.3 |

### CS(=O)C1C(=O)NC(=O)C1[N+](=O)[O-]

| bond | radicals formed | bond dissociation enthalpy (kcal/mol) |
| --- | --- | --- |
| C-S | [CH3] + O=[S]C1C(=O)NC(=O)C1[N+](=O)[O-] | 56.8 |
| C-S | C[S]=O + O=C1[CH]C([N+](=O)[O-])C(=O)N1 | 49.0 |
| C-H | [CH2]S(=O)C1C(=O)NC(=O)C1[N+](=O)[O-] + [H] | 102.8 |
| C-H | CS(=O)[C]1C(=O)NC(=O)C1[N+](=O)[O-] + [H] | 93.9 |
| N-H | CS(=O)C1C(=O)[N]C(=O)C1[N+](=O)[O-] + [H] | 123.5 |
| C-H | CS(=O)C1[C]([N+](=O)[O-])C(=O)NC1=O + [H] | 96.0 |
| C-N | CS(=O)C1[CH]C(=O)NC1=O + O=[N+][O-] | 48.9 |